**Acidities of O=S(=O)(NCCl)c1cccc(O)c1 (calculated, gas phase, 298.15 K, from a machine-learned potential, ±2 kJ/mol)**

ion formed	atom	deprotonation enthalpy (kJ/mol)
O=S(=O)([N-]CCl)c1cccc(O)c1	N	1380.0
O=S(=O)(NCCl)c1cccc([O-])c1	O	1401.4